# Computed isomers (gas phase, 298.15 K)

## C11H12O2 (±2 kJ/mol)

isomer: relative enthalpy (kJ/mol)
- CCC(=O)c1cccc(C(C)=O)c1: 0.0
- CC(=O)O/C=C\c1ccc(C)cc1: 25.2
- Cc1ccc(C(=O)CCC=O)cc1: 27.0
- CCc1cccc(C(=O)CC=O)c1: 41.3
- C=C(C)CC(=O)Oc1ccccc1: 50.6
- O=C1CCC[C@@H]1Oc1ccccc1: 63.7
- CC(=O)c1cccc(/C=C/CO)c1: 74.2
- C=CCOc1cccc(C(C)=O)c1: 110.6
- COc1ccc(/C(C)=C\C=O)cc1: 120.6
- O=C[C@@H](C[C@@H]1CO1)c1ccccc1: 161.4
- C#CCC[C@@H](O)Oc1ccccc1: 201.7
- OC/C=C/C=C/C=C/c1ccco1: 218.0

## C14H24N4O4SSi (±1.4 kJ/mol)

- C[Si](C)(C)N(O)[C@@]12C[C@H](S(=O)(=O)c3cnccn3)O[C@@H]1CCCN2: 0.0
- C[Si](C)(C)N(O)[C@@]12C[C@@H](S(=O)(=O)c3cnccn3)O[C@@H]1CCCN2: 8.2
- C[Si](C)(C)N(O)[C@@]12C[C@H](S(=O)(=O)c3cnccn3)O[C@H]1CCCN2: 28.1
- C[Si](C)(C)N(O)[C@@]12C[C@@H](S(=O)(=O)c3cnccn3)O[C@H]1CCCN2: 32.2

## C4H7N3O5 (±2 kJ/mol)

- O=C(O)CNC(=O)NC[N+](=O)[O-]: 0.0
- NC(=O)COC(=O)NC[N+](=O)[O-]: 15.1
- N[C@@H](C(=O)O)C(=O)NC[N+](=O)[O-]: 16.4
- NC(=O)CNC(=O)OC[N+](=O)[O-]: 18.0
- O=C(O)CNC(=O)CN[N+](=O)[O-]: 80.0

## C17H29N3 (±1.3 kJ/mol)

- C=C[C@@H]1CCC[C@H](/N=N/[C@H]2CCC[C@@H]3CCN[C@@H]3C2)C1: 0.0
- C=C[C@@H]1CCC[C@@H](/N=N/[C@@H]2CCC[C@@H]3CCN[C@@H]3C2)C1: 3.9

## C12H21N7O2 (±1.3 kJ/mol)

- CC(=O)NCC(=O)c1cnn(CN[C@@H]2CN[C@H](NN)C2)c1: 0.0
- CC(=O)NCC(=O)c1cnn(CN[C@@H]2CN[C@@H](NN)C2)c1: 3.0

## C12H11NO2 (±1 kJ/mol)

- CC#CC/C=C/c1ccc([N+](=O)[O-])cc1: 0.0
- CC#CC/C=C\c1ccc([N+](=O)[O-])cc1: 8.9

## C9H7N3O5 (±1.1 kJ/mol)

- O=C(C[N+](=O)[O-])/N=C/c1ccc([N+](=O)[O-])cc1: 0.0
- O=C(C[N+](=O)[O-])/N=C\c1ccc([N+](=O)[O-])cc1: 14.6

## C9H15N3O4S (±3 kJ/mol)

- Cc1nc[nH]c1S(=O)(=O)N(C)C(=O)CCCO: 0.0
- CCc1cncn1[C@@H](C[N+](=O)[O-])CS(C)(=O)=O: 277.8